**Computed conformers of CC(C)(C)[C@H]1C[C@H](C(F)F)C[C@@H]2OCCCC[C@@H]12 (gas phase, atoms numbered as in the SMILES, hydrogens last, from a machine-learned potential, ±0.1 kcal/mol)**

conformer	shape	relative energy (kcal/mol)
1	C1-C2-C5-C6 -89°; C6-C7-C8-F9 179°; C2 on C5 axial; C8 on C7 equatorial; O13 on C12 equatorial; C17 on C18 equatorial	0.00
2	C1-C2-C5-C6 -175°; C6-C7-C8-F9 -55°	0.36
3	C1-C2-C5-C6 -45°; C6-C7-C8-F9 -54°	3.04